## Computed conformers (isolated molecules, atoms numbered as in the SMILES, hydrogens last, from a machine-learned potential, ±0.004 eV)

### C/C([SiH3])=C/[S@](C)=O

conformer: shape | energy above the lowest (eV)
1: C2-C4-S5-C6 113° | 0.000
2: C2-C4-S5-C6 -118° | 0.117

### C/C=C(/C)CN

1: C2-C3-C5-N6 -111°; C3-C5-N6-H16 -175° | 0.000
2: C2-C3-C5-N6 -124°; C3-C5-N6-H16 -67° | 0.056
3: C2-C3-C5-N6 0°; C3-C5-N6-H16 59° | 0.166

### C/C=C(\C)CN

1: C2-C3-C5-N6 -117°; C3-C5-N6-H16 67° | 0.000
2: C2-C3-C5-N6 -3°; C3-C5-N6-H16 -58° | 0.008
3: C2-C3-C5-N6 -117°; C3-C5-N6-H16 -65° | 0.013
4: C2-C3-C5-N6 -123°; C3-C5-N6-H16 -69° | 0.069

### C/C=C(\C)[Si](C)(C)C

1: C2-C3-Si5-C6 -126° | 0.000
2: C2-C3-Si5-C6 -60° | 0.063

### CC/C(C)=C/Br

1: C1-C2-C3-C4 -67° | 0.000
2: C1-C2-C3-C4 180° | 0.002

### CC/C(C)=C/CC(=O)O

1: C1-C2-C3-C4 -179°; C3-C5-C6-C7 -136°; C5-C6-C7-O8 -9°; C6-C7-O9-H21 179° | 0.000
2: C1-C2-C3-C4 179°; C3-C5-C6-C7 96°; C5-C6-C7-O8 -106°; C6-C7-O9-H21 -177° | 0.003
3: C1-C2-C3-C4 -61°; C3-C5-C6-C7 -90°; C5-C6-C7-O8 105°; C6-C7-O9-H21 177° | 0.003
4: C1-C2-C3-C4 -62°; C3-C5-C6-C7 -141°; C5-C6-C7-O8 -6°; C6-C7-O9-H21 179° | 0.005
5: C1-C2-C3-C4 65°; C3-C5-C6-C7 -129°; C5-C6-C7-O8 -9°; C6-C7-O9-H21 178° | 0.007